## Calculated isomers (gas phase, 298.15 K)

### C6H10N2O2S (±0.009 eV)

isomer	ΔH relative to the lowest isomer listed (eV)
CO/C(CC#N)=N\C[S@](C)=O	0.195
CO/C(CC#N)=N/C[S@](C)=O	0.000

### C6H11F3S (±0.02 eV)

isomer	ΔH relative to the lowest isomer listed (eV)
CC(C)CSCC(F)(F)F	0.101
FC(F)(F)CCCCCS	0.000

### C8H12O (±0.008 eV)

isomer	ΔH relative to the lowest isomer listed (eV)
C=CC/C(=C\O)C1CC1	0.042
C=CC/C(=C/O)C1CC1	0.000

### C9H14O3 (±0.02 eV)

isomer	ΔH relative to the lowest isomer listed (eV)
COC/C=C(\OC(C)=O)C1CC1	1.886
COC/C(=C\OC(C)=O)C1CC1	1.876
COC/C(=C\CC(=O)O)C1CC1	1.542
COC(=O)/C=C(\CCO)C1CC1	1.368
COCC1=CCC[C@H]1C(=O)OC	0.950
COC[C@H]1CCC=C1C(=O)OC	0.880
COCC1=CCC[C@H]1OC(C)=O	0.767
CO[C@H]1C=CCC[C@@H]1OC(C)=O	0.621
CC(=O)OC1=CCC[C@H]1CCO	0.459
CC(=O)O[C@H]1CCC=C1CCO	0.292
CC(=O)O[C@H]1C=CCC[C@H]1CO	0.235
O=C(O)C[C@H]1CCC=C1CCO	0.000

### C9H12 (±0.008 eV)

isomer	ΔH relative to the lowest isomer listed (eV)
C=C(C)/C(C)=C\C#CC	0.165
C=C(C)/C(C)=C/C#CC	0.000

### C10H13NO (±0.01 eV)

isomer	ΔH relative to the lowest isomer listed (eV)
CC[C@H](O)/C=C\c1ccncc1	0.095
CC[C@H](O)/C=C/c1ccncc1	0.000